Calculated heats of reaction (isolated molecules, 298.15 K, ±0.7 kcal/mol):

reaction: type; heat of reaction (kcal/mol); Gibbs energy of reaction (kcal/mol)
C=COC(C=CCC#N)C(C)=O + ClCl ⇌ C=COC(Cl)(C=CCC#N)C(C)=O + Cl: chlorination of a saturated carbon; -27.4; -27.5
C=CC=Nc1ccncc1 + [H][H] ⇌ C=CCNc1ccncc1: hydrogenation of the C=N bond; -20.8; -12.1
O=C1C=C(CF)C(=O)O1 + Br ⇌ O=C1CC(Br)(CF)C(=O)O1: addition of hydrogen bromide to the C=C bond; -11.8; -0.6
CC(C)(C)C1CCCC(C=O)N1 + OO ⇌ CC(C)(C)C1CCCC(C(=O)O)N1 + O: oxidation of the C(=O)-H group with hydrogen peroxide; -88.0; -86.2